Calculated bond dissociation enthalpies (isolated molecules, 298.15 K, some bonds left out, machine-learned potential, ±0.5 kcal/mol)

O=Cc1ccno1:

bond: radicals formed; bond dissociation enthalpy (kcal/mol)
C-C: formyl radical ([CH]=O) + [c]1ccno1; 102.2
C-H: O=[C]c1ccno1 + hydrogen atom ([H]); 92.5
C-H: O=Cc1[c]cno1 + hydrogen atom ([H]); 122.6
C-H: O=Cc1c[c]no1 + hydrogen atom ([H]); 117.8

O=[N+]([O-])c1cc(S)on1:

C-S: O=[N+]([O-])c1c[c]on1 + sulfanyl radical ([SH]); 94.2
C-H: O=[N+]([O-])c1[c]c(S)on1 + hydrogen atom ([H]); 124.4
S-H: O=[N+]([O-])c1cc([S])on1 + hydrogen atom ([H]); 80.1

OB(O)c1ccno1:

B-O: hydroxyl radical ([OH]) + O[B]c1ccno1; 151.5
C-B: O[B]O + [c]1ccno1; 127.3
O-H: [O]B(O)c1ccno1 + hydrogen atom ([H]); 119.1
C-H: OB(O)c1[c]cno1 + hydrogen atom ([H]); 121.7
C-H: OB(O)c1c[c]no1 + hydrogen atom ([H]); 117.3

OCc1cc(Cl)on1:

C-O: hydroxyl radical ([OH]) + [CH2]c1cc(Cl)on1; 84.1
C-C: [CH2]O + Clc1c[c]no1; 104.7
C-Cl: OCc1c[c]on1 + chlorine atom ([Cl]); 99.4
O-H: [O]Cc1cc(Cl)on1 + hydrogen atom ([H]); 106.3
C-H: O[CH]c1cc(Cl)on1 + hydrogen atom ([H]); 83.2
C-H: OCc1[c]c(Cl)on1 + hydrogen atom ([H]); 122.9

OCc1cc(F)no1:

C-O: hydroxyl radical ([OH]) + [CH2]c1cc(F)no1; 79.4
C-C: [CH2]O + Fc1c[c]on1; 106.5
C-F: OCc1c[c]no1 + fluorine atom ([F]); 127.1
O-H: [O]Cc1cc(F)no1 + hydrogen atom ([H]); 105.7
C-H: O[CH]c1cc(F)no1 + hydrogen atom ([H]); 83.4
C-H: OCc1[c]c(F)no1 + hydrogen atom ([H]); 122.7

OCc1cc(O)on1:

C-O: hydroxyl radical ([OH]) + [CH2]c1cc(O)on1; 84.0
C-C: [CH2]O + Oc1c[c]no1; 104.0
C-O: OCc1c[c]on1 + hydroxyl radical ([OH]); 118.6
O-H: [O]Cc1cc(O)on1 + hydrogen atom ([H]); 106.1
C-H: O[CH]c1cc(O)on1 + hydrogen atom ([H]); 83.2
C-H: OCc1[c]c(O)on1 + hydrogen atom ([H]); 122.9
O-H: [O]c1cc(CO)no1 + hydrogen atom ([H]); 78.5